Proton affinities, calculated (isolated molecules, 298.15 K, machine-learned potential, ±0.02 eV):

C=CC(OCC=CN)C(=C)C:

ion formed: atom | proton affinity (eV)
C=CC(OCC=C[NH3+])C(=C)C: N | 9.637

C=CC(OCC=CNC(C)=O)C(C)=O:

C=CC(OCC=CNC(C)=[OH+])C(C)=O: O | 9.788
C=CC([OH+]CC=CNC(C)=O)C(C)=O: O | 8.955